Geometry and vibrations, calculated (isolated molecules, Å, at the energy minimum)

C=CC(=O)/C=C/[C@H](O)CC(=O)O, C8H10O4

Frequencies (harmonic, cm-1): 29, 50, 66, 71, 77, 151, 158, 195, 266, 274, 343, 359, 459, 484, 506, 552, 558, 595, 649, 678, 706, 763, 875, 892, 907, 911, 981, 991, 1010, 1019, 1072, 1078, 1122, 1159, 1182, 1236, 1248, 1288, 1309, 1328, 1336, 1376, 1417, 1442, 1452, 1458, 1657, 1694, 1739, 1798, 2988, 3059, 3110, 3155, 3163, 3182, 3204, 3255, 3766, 3781
Zero-point energy: 108.1 kcal/mol
Entropy at 298.15 K (vibrations below 60 cm^-1 counted as 60): 474.1 J/(mol K)
Rotational constants (GHz): 3.069, 0.310, 0.293

22
C8H10O4
C -1.565 -1.596 -1.160
H 3.988 2.337 2.897
H 1.782 -0.182 2.110
C -2.692 -2.682 -3.056
O -1.626 -2.584 -0.449
C -2.119 -1.593 -2.542
O 0.204 2.015 0.100
C -0.934 -0.332 -0.706
C 0.272 0.978 1.051
O 1.971 2.966 2.072
H -0.425 -1.113 1.157
H -0.920 0.518 -1.374
H 0.592 2.788 0.524
C -0.392 -0.243 0.510
O 3.606 1.520 2.551
H 2.274 0.379 0.520
C 2.410 1.841 2.037
H -2.756 -3.584 -2.463
H -0.253 1.273 1.968
C 1.721 0.659 1.419
H -3.097 -2.689 -4.056
H -2.041 -0.676 -3.112

C=CC(=O)/C=C\[C@H](O)CC(=O)O, C8H10O4

Frequencies (harmonic, cm-1): 31, 50, 57, 78, 118, 152, 166, 219, 291, 343, 353, 386, 409, 479, 522, 547, 557, 578, 643, 677, 718, 729, 843, 864, 899, 911, 992, 1007, 1014, 1048, 1071, 1084, 1116, 1130, 1174, 1217, 1244, 1282, 1301, 1326, 1366, 1397, 1420, 1441, 1454, 1469, 1652, 1677, 1727, 1796, 3053, 3065, 3129, 3156, 3162, 3181, 3188, 3257, 3766, 3782
Zero-point energy: 108.3 kcal/mol
Entropy at 298.15 K (vibrations below 60 cm^-1 counted as 60): 467.1 J/(mol K)
Rotational constants (GHz): 1.661, 0.466, 0.397

22
C8H10O4
H 0.861 0.242 1.357
O 0.715 0.843 -1.039
H -2.500 -0.662 0.761
H -2.512 1.296 -0.599
H -1.735 2.570 -2.430
H 1.295 2.462 -2.871
O 1.728 -2.777 1.512
C -1.588 0.744 -0.490
C 0.458 -0.729 1.638
H 0.174 -1.387 -0.376
O -1.004 -2.525 0.898
O 2.498 -1.098 2.768
H -0.264 -3.129 1.021
C 0.275 2.783 -3.030
C -0.431 -1.282 0.527
C -0.421 1.244 -1.246
C -0.706 2.266 -2.289
C -1.582 -0.361 0.269
H -0.120 -0.605 2.556
H 3.183 -1.762 2.918
C 1.601 -1.654 1.938
H 0.076 3.520 -3.794

C=CC(=O)/C=C/C(O)O, C6H8O3

Frequencies (harmonic, cm-1): 22, 83, 111, 117, 135, 272, 278, 334, 378, 438, 480, 542, 554, 579, 647, 784, 878, 902, 935, 971, 1008, 1012, 1029, 1068, 1146, 1202, 1246, 1283, 1306, 1312, 1367, 1421, 1456, 1469, 1664, 1690, 1731, 3052, 3162, 3187, 3188, 3226, 3254, 3806, 3840
Zero-point energy: 83.7 kcal/mol
Entropy at 298.15 K (vibrations below 60 cm^-1 counted as 60): 409.7 J/(mol K)
Rotational constants (GHz): 3.229, 0.801, 0.665

17
C6H8O3
H 2.938 -0.893 -0.505
C -2.887 -0.445 0.996
H 1.845 -1.871 -2.249
H -0.535 -0.731 -0.292
H -2.445 -1.161 0.319
C 1.251 0.318 -0.013
O -0.262 1.851 1.771
C 2.083 -0.433 -1.004
C -0.788 0.908 1.204
H 1.945 0.956 -2.332
O 1.286 -1.408 -1.621
H -2.676 1.287 2.174
H 1.750 1.124 0.511
H -3.920 -0.604 1.268
O 2.658 0.439 -1.946
C -2.206 0.592 1.491
C -0.037 0.073 0.227

C=CC(=O)/C=C\[C@H](O)Oc1ccccc1, C12H12O3

Frequencies (harmonic, cm-1): 20, 41, 55, 85, 121, 132, 178, 226, 246, 250, 325, 351, 394, 420, 490, 502, 523, 566, 588, 615, 626, 703, 712, 721, 728, 767, 809, 840, 853, 908, 928, 951, 980, 981, 997, 1001, 1008, 1017, 1022, 1045, 1061, 1103, 1129, 1170, 1196, 1229, 1256, 1265, 1308, 1324, 1359, 1360, 1400, 1440, 1451, 1491, 1509, 1533, 1637, 1651, 1663, 1680, 1714, 3067, 3158, 3171, 3183, 3190, 3190, 3193, 3203, 3211, 3227, 3251, 3599
Zero-point energy: 134.8 kcal/mol
Entropy at 298.15 K (vibrations below 60 cm^-1 counted as 60): 488.5 J/(mol K)
Rotational constants (GHz): 1.202, 0.331, 0.291

27
C12H12O3
H -0.790 0.540 -2.326
O 2.292 0.713 1.396
H 3.039 3.014 0.665
C -0.566 0.591 2.243
H 1.605 5.007 0.551
O -0.360 -0.179 0.048
H -1.461 0.645 2.848
C 0.291 1.616 2.296
H 0.220 4.066 1.327
C -0.663 -2.462 -0.764
C -0.616 -1.083 -0.950
H 1.433 -0.865 1.722
C -1.118 -1.363 -3.286
C -0.837 -0.534 -2.211
H -1.291 -0.930 -4.261
C -1.184 -2.744 -3.112
H 0.045 2.464 2.922
H -1.316 -1.270 1.493
C 1.243 4.083 0.977
O 0.650 -1.441 1.742
H -0.990 -4.351 -1.707
H -1.406 -3.390 -3.949
C -0.955 -3.280 -1.853
C 2.025 3.003 1.043
C -0.428 -0.646 1.385
C 1.579 1.694 1.561
H -0.441 -2.896 0.198

C=CC(=O)/C=C/[C@H](O)P(C)C, C8H13O2P

Frequencies (harmonic, cm-1): 18, 46, 62, 89, 114, 144, 153, 177, 205, 240, 255, 275, 288, 336, 364, 387, 476, 539, 566, 638, 673, 706, 736, 785, 828, 873, 899, 904, 914, 955, 968, 970, 1009, 1020, 1029, 1136, 1192, 1222, 1266, 1306, 1315, 1321, 1334, 1367, 1400, 1455, 1464, 1468, 1478, 1481, 1660, 1675, 1722, 2983, 3034, 3036, 3124, 3127, 3127, 3130, 3160, 3174, 3185, 3224, 3252, 3812
Zero-point energy: 121.9 kcal/mol
Entropy at 298.15 K (vibrations below 60 cm^-1 counted as 60): 491.8 J/(mol K)
Rotational constants (GHz): 1.652, 0.473, 0.429

24
C8H13O2P
C -0.830 0.196 0.289
H -1.027 -2.610 0.931
C 1.672 -1.519 0.849
H 0.723 3.376 -3.802
C 0.440 2.753 -2.966
H -0.744 1.455 -4.126
O -1.610 -0.112 -2.372
H -0.255 -3.535 2.227
H -1.575 -0.548 0.032
H 1.136 -1.706 -0.081
C -0.348 0.969 -0.689
H 2.323 -2.364 1.069
C -0.403 0.256 1.704
P 0.547 -1.260 2.272
C -0.698 -2.574 1.969
H 2.295 -0.633 0.727
H 0.784 1.341 2.790
H 0.384 1.729 -0.465
H 0.829 3.028 -1.997
C -0.832 0.783 -2.078
O 0.411 1.401 1.906
H -1.561 -2.422 2.617
H -1.298 0.294 2.339
C -0.362 1.700 -3.144

C=CC(=O)/C=C\[C@H](O)P(C)C, C8H13O2P

Frequencies (harmonic, cm-1): 31, 59, 74, 86, 152, 184, 194, 208, 220, 224, 264, 274, 351, 381, 411, 458, 524, 611, 623, 695, 712, 730, 749, 765, 832, 850, 874, 907, 914, 928, 972, 996, 1006, 1014, 1082, 1124, 1147, 1192, 1276, 1310, 1323, 1327, 1346, 1436, 1459, 1462, 1468, 1477, 1482, 1492, 1633, 1664, 1716, 3025, 3033, 3035, 3123, 3125, 3128, 3132, 3146, 3156, 3174, 3191, 3257, 3539
Zero-point energy: 122.6 kcal/mol
Entropy at 298.15 K (vibrations below 60 cm^-1 counted as 60): 475.6 J/(mol K)
Rotational constants (GHz): 2.096, 0.491, 0.474

24
C8H13O2P
C 0.692 -1.408 0.696
H 0.677 1.128 0.469
C -0.474 -1.206 1.341
O -0.970 1.100 0.948
H -0.934 -2.076 1.792
H 2.427 0.495 -3.586
H 1.030 -2.439 0.658
H -1.031 -0.367 -1.669
P 1.349 -0.829 -1.878
C -0.188 0.137 -2.141
O 1.604 0.859 0.338
H -4.064 0.954 3.265
H -2.946 1.963 2.176
H 2.464 1.342 -2.019
H -2.664 -1.019 2.821
C -3.197 1.011 2.624
H -0.107 1.149 -1.746
H 3.583 0.000 -2.350
C -1.242 0.040 1.503
H 2.626 -0.853 0.140
C 2.574 0.378 -2.513
H -0.381 0.186 -3.212
C -2.437 -0.058 2.381
C 1.609 -0.487 -0.035